# Reaction thermochemistry (computed, isolated molecules, 298.15 K, from a machine-learned potential, ±0.7 kcal/mol)

reaction	reaction enthalpy (kcal/mol)
N#CCC1=CCCS1(=O)=O + C ⇌ CC#N + CC1=CCCS1(=O)=O	-1.1
N#CCC1=CCCS1(=O)=O + Cl ⇌ N#CCC1C(Cl)CCS1(=O)=O	-12.4
N#Cc1ccc(C2=CCCS2(=O)=O)cc1 + O ⇌ N#Cc1ccc(C2C(O)CCS2(=O)=O)cc1	-7.4
N#Cc1ccc(C2=CCCS2(=O)=O)cc1 + Cl ⇌ N#Cc1ccc(C2(Cl)CCCS2(=O)=O)cc1	-8.1
NC(=O)C1=CCCS1(=O)=O + [H][H] ⇌ NC(=O)C1CCCS1(=O)=O	-27.5
NC(=O)C1=CCCS1(=O)=O + O ⇌ NC(=O)C1(O)CCCS1(=O)=O	-10.8
Nc1ccc(C2=CCCS2(=O)=O)cc1 + BrBr ⇌ Nc1ccc(C2(Br)C(Br)CCS2(=O)=O)cc1	-19.9
Nc1ccc(C2=CCCS2(=O)=O)cc1 + ClCl ⇌ Nc1ccc(C2=CCCS2(=O)=O)c(Cl)c1 + Cl	-28.1
O=S1(=O)C=CCC1 + O ⇌ O=S1(=O)CCC(O)C1	-11.8
O=S1(=O)C=CCC1 + Br ⇌ O=S1(=O)CCCC1Br	-13.5
O=S1(=O)CCC=C1B(O)O + ClCl ⇌ O=S1(=O)C(B(O)O)=CCC1Cl + Cl	-24.5
O=S1(=O)CCC=C1B(O)O + ClCl ⇌ O=S1(=O)CC(Cl)C=C1B(O)O + Cl	-26.7
O=S1(=O)CCC=C1C(F)F + ClCl ⇌ O=S1(=O)C(C(F)F)=CCC1Cl + Cl	-24.5
O=S1(=O)CCC=C1C(F)F + Br ⇌ O=S1(=O)CCCC1(Br)C(F)F	-13.3
O=S1(=O)CCC=C1C1CCC1 + ClCl ⇌ O=S1(=O)CCC=C1C1CC(Cl)C1 + Cl	-31.6
O=S1(=O)CCC=C1C1CCC1 + O ⇌ O=S1(=O)CCCC1(O)C1CCC1	-12.7